# Bond strengths (calculated, gas phase, 298.15 K, some bonds left out, from a machine-learned potential, ±0.02 eV)

## Oc1ncc(F)cn1

| bond | radicals formed | bond dissociation enthalpy (eV) |
| --- | --- | --- |
| C-O | hydroxyl radical ([OH]) + Fc1cn[c]nc1 | 5.106 |
| C-F | Oc1nc[c]cn1 + fluorine atom ([F]) | 5.421 |
| O-H | [O]c1ncc(F)cn1 + hydrogen atom ([H]) | 4.387 |
| C-H | Oc1n[c]c(F)cn1 + hydrogen atom ([H]) | 4.681 |

## methylsulfinyloxirane (CS(=O)C1CO1)

| bond | radicals formed | bond dissociation enthalpy (eV) |
| --- | --- | --- |
| C-S | methyl radical ([CH3]) + O=[S]C1CO1 | 2.394 |
| C-S | C[S]=O + [CH]1CO1 | 2.491 |
| C-H | [CH2]S(=O)C1CO1 + hydrogen atom ([H]) | 4.440 |
| C-H | CS(=O)[C]1CO1 + hydrogen atom ([H]) | 4.417 |
| C-H | CS(=O)C1[CH]O1 + hydrogen atom ([H]) | 4.594 |

## CC(C=[N+]=[N-])CCCl

| bond | radicals formed | bond dissociation enthalpy (eV) |
| --- | --- | --- |
| C-C | methyl radical ([CH3]) + [N-]=[N+]=C[CH]CCCl | 2.762 |
| C-C | C[CH]CCCl + [CH]=[N+]=[N-] | 3.699 |
| C-C | C[CH]C=[N+]=[N-] + [CH2]CCl | 2.716 |
| C-C | [CH2]C(C)C=[N+]=[N-] + [CH2]Cl | 3.886 |
| C-Cl | [CH2]CC(C)C=[N+]=[N-] + chlorine atom ([Cl]) | 3.706 |
| C-H | [CH2]C(C=[N+]=[N-])CCCl + hydrogen atom ([H]) | 4.420 |
| C-H | C[C](C=[N+]=[N-])CCCl + hydrogen atom ([H]) | 3.131 |
| C-H | CC([C]=[N+]=[N-])CCCl + hydrogen atom ([H]) | 4.113 |
| C-H | CC([CH]CCl)C=[N+]=[N-] + hydrogen atom ([H]) | 4.285 |
| C-H | CC(C=[N+]=[N-])C[CH]Cl + hydrogen atom ([H]) | 4.237 |

## CS(=O)C(O)(C#N)CO

| bond | radicals formed | bond dissociation enthalpy (eV) |
| --- | --- | --- |
| C-S | methyl radical ([CH3]) + N#CC(O)(CO)[S]=O | 2.565 |
| C-S | C[S]=O + N#C[C](O)CO | 1.922 |
| C-O | CS(=O)[C](C#N)CO + hydroxyl radical ([OH]) | 3.836 |
| C-C | CS(=O)[C](O)CO + [C]#N | 4.789 |
| C-C | CS(=O)[C](O)C#N + [CH2]O | 3.346 |
| C-O | [CH2]C(O)(C#N)S(C)=O + hydroxyl radical ([OH]) | 4.173 |
| C-H | [CH2]S(=O)C(O)(C#N)CO + hydrogen atom ([H]) | 4.423 |
| C-H | CS(=O)C(O)(C#N)[CH]O + hydrogen atom ([H]) | 4.139 |
| O-H | CS(=O)C(O)(C#N)C[O] + hydrogen atom ([H]) | 4.706 |

## N=C(Cc1ccncc1)c1ccc([N+](=O)[O-])cc1

| bond | radicals formed | bond dissociation enthalpy (eV) |
| --- | --- | --- |
| C-C | N=[C]c1ccc([N+](=O)[O-])cc1 + [CH2]c1ccncc1 | 3.325 |
| C-C | [CH2]C(=N)c1ccc([N+](=O)[O-])cc1 + [c]1ccncc1 | 4.066 |
| C-C | N=[C]Cc1ccncc1 + O=[N+]([O-])c1cc[c]cc1 | 4.509 |
| N-H | [N]=C(Cc1ccncc1)c1ccc([N+](=O)[O-])cc1 + hydrogen atom ([H]) | 4.013 |
| C-H | N=C([CH]c1ccncc1)c1ccc([N+](=O)[O-])cc1 + hydrogen atom ([H]) | 3.750 |
| C-H | N=C(Cc1[c]cncc1)c1ccc([N+](=O)[O-])cc1 + hydrogen atom ([H]) | 4.920 |
| C-H | N=C(Cc1c[c]ncc1)c1ccc([N+](=O)[O-])cc1 + hydrogen atom ([H]) | 4.665 |
| C-H | N=C(Cc1ccncc1)c1[c]cc([N+](=O)[O-])cc1 + hydrogen atom ([H]) | 4.856 |
| C-H | N=C(Cc1ccncc1)c1c[c]c([N+](=O)[O-])cc1 + hydrogen atom ([H]) | 5.016 |

## C1CC2SCCC2CN1

| bond | radicals formed | bond dissociation enthalpy (eV) |
| --- | --- | --- |
| C-H | [CH]1CC2SCCC2CN1 + hydrogen atom ([H]) | 3.990 |
| C-H | [CH]1CNCC2CCSC12 + hydrogen atom ([H]) | 4.334 |
| C-H | C1C[C]2SCCC2CN1 + hydrogen atom ([H]) | 3.894 |
| C-H | [CH]1CC2CNCCC2S1 + hydrogen atom ([H]) | 3.938 |
| C-H | [CH]1CSC2CCNCC12 + hydrogen atom ([H]) | 4.262 |
| C-H | C1CC2SCC[C]2CN1 + hydrogen atom ([H]) | 4.235 |
| C-H | [CH]1NCCC2SCCC12 + hydrogen atom ([H]) | 3.957 |
| N-H | C1CC2SCCC2C[N]1 + hydrogen atom ([H]) | 4.105 |

## peroxycarboxybenzene (O=C(OO)c1ccccc1)

| bond | radicals formed | bond dissociation enthalpy (eV) |
| --- | --- | --- |
| C-O | O=[C]c1ccccc1 + [O]O | 3.568 |
| O-O | [O]C(=O)c1ccccc1 + hydroxyl radical ([OH]) | 1.967 |
| O-H | [O]OC(=O)c1ccccc1 + hydrogen atom ([H]) | 4.221 |
| C-H | O=C(OO)c1[c]cccc1 + hydrogen atom ([H]) | 4.941 |
| C-H | O=C(OO)c1c[c]ccc1 + hydrogen atom ([H]) | 4.912 |
| C-H | O=C(OO)c1cc[c]cc1 + hydrogen atom ([H]) | 4.899 |

## BrCBr

| bond | radicals formed | bond dissociation enthalpy (eV) |
| --- | --- | --- |
| C-Br | bromine atom ([Br]) + [CH2]Br | 2.840 |
| C-H | Br[CH]Br + hydrogen atom ([H]) | 4.221 |